Calculated geometry of O=CC[C@@H](CS)C(F)F, C5H8F2OS (isolated molecules, Å, at the energy minimum)

Rotational constants (GHz): 1.229, 1.162, 0.698

17
O=CC[C@@H](CS)C(F)F
O -1.4237 0.8611 2.0139
C -1.6109 -0.2564 1.5965
C -0.9887 -0.8096 0.3453
C -0.0269 0.1645 -0.3214
C 1.2803 0.2674 0.4610
S 2.3711 1.6107 -0.0824
C 0.2333 -0.2371 -1.7524
F 0.7185 -1.5119 -1.8031
F -0.9308 -0.2345 -2.4577
H -2.2845 -0.9464 2.1328
H -0.4967 -1.7534 0.5961
H -1.8093 -1.0746 -0.3274
H -0.4946 1.1502 -0.3514
H 1.0686 0.3981 1.5181
H 1.8623 -0.6466 0.3424
H 1.5901 2.6066 0.3508
H 0.9419 0.4119 -2.2611